Distorted molecules: calculated positions (Å), displacements from the relaxed shape (Å), forces (eV/Å, ±0.009) and work on the way back, half of force times distance (eV); atoms in the order of the SMILES, hydrogens last

**[SiH3]/C=C/C=N\c1ccncc1**

atom x y z dx dy dz Fx Fy Fz work
Si1 -1.931 -0.253 -3.136 0.018 0.084 0.126 1.098 -3.269 -3.994 0.379
C2 -0.180 -0.198 -2.624 0.006 -0.035 0.073 -0.205 0.105 -1.150 0.044
C3 0.070 -0.132 -1.306 -0.096 -0.107 0.101 6.423 -0.084 -5.643 0.589
C4 1.545 -0.016 -1.045 -0.023 -0.130 -0.035 -1.491 0.570 1.748 0.050
N5 1.889 0.131 0.176 -0.138 -0.099 0.000 5.900 0.292 -8.030 0.422
C6 1.274 0.295 1.196 0.121 0.111 -0.078 -6.471 -3.966 10.615 1.026
C7 0.937 1.418 1.966 0.127 0.069 0.010 -0.764 -10.434 0.770 0.405
C8 0.028 1.263 2.915 0.037 0.016 -0.156 -4.142 -2.033 7.904 0.709
N9 -0.535 -0.003 3.603 -0.048 -0.097 0.051 2.170 2.469 -3.926 0.272
C10 -0.153 -1.169 2.849 -0.018 -0.156 -0.045 -3.389 3.455 5.801 0.370
C11 0.693 -1.082 1.887 0.022 -0.054 0.123 2.468 7.648 -1.798 0.290
H12 -2.194 0.728 -4.155 0.096 -0.025 0.040 -0.244 0.622 -0.347 0.026
H13 -2.112 -1.782 -3.988 0.016 -0.160 -0.025 0.206 2.312 1.327 0.200
H14 -2.828 -0.266 -2.120 -0.002 0.017 -0.042 -1.697 0.172 2.240 0.044
H15 0.628 -0.202 -3.460 0.010 -0.028 -0.029 -1.197 -0.122 1.904 0.032
H16 -0.568 0.013 -0.585 0.014 0.019 0.038 -3.425 0.339 3.776 -0.051
H17 2.288 0.156 -1.834 -0.006 0.025 -0.014 -0.408 -0.784 0.172 0.010
H18 1.059 2.237 1.633 -0.120 -0.071 0.011 2.253 10.895 -4.144 0.545
H19 -0.282 2.206 3.605 0.014 0.066 -0.005 0.605 -2.271 -2.005 0.066
H20 -0.650 -2.054 3.283 -0.128 -0.110 -0.007 0.634 0.199 -0.742 0.049
H21 0.781 -1.862 1.369 -0.147 0.095 0.092 1.676 -6.113 -4.477 0.619

Sum of the work: 6.095 eV. Energy above the relaxed shape: 6.495 eV

**OB(O)[C@H]1C[C@@H]1[C@@H]1CO1**

atom x y z dx dy dz Fx Fy Fz work
O1 -1.281 1.944 -1.577 -0.092 -0.027 -0.095 1.723 1.492 0.284 0.113
B2 -1.423 0.622 -1.500 -0.039 0.000 -0.041 2.952 1.711 2.087 0.100
O3 -2.547 0.105 -1.804 0.041 -0.040 0.101 -2.679 9.929 -1.714 0.340
C4 -0.221 -0.156 -0.877 0.022 0.122 0.045 -0.737 -5.333 0.102 0.331
C5 1.179 0.201 -1.111 -0.018 0.019 -0.030 3.153 0.522 0.703 0.034
C6 0.646 0.105 0.375 0.076 -0.123 0.111 -3.373 8.937 -5.975 1.009
C7 1.112 -0.758 1.317 0.131 0.008 0.033 -3.224 -4.795 -2.101 0.265
C8 0.595 -0.644 2.659 0.046 0.022 -0.016 -1.781 -2.212 2.206 0.083
O9 1.874 -0.289 2.225 -0.009 0.022 -0.070 4.850 1.892 4.622 0.163
H10 -1.910 2.606 -1.815 0.045 0.168 0.005 -0.783 -0.223 -0.323 0.037
H11 -2.622 -0.708 -1.783 0.034 0.099 0.074 -1.227 -12.326 0.394 0.616
H12 -0.427 -1.365 -0.917 -0.049 -0.011 0.023 0.571 2.745 -0.268 0.032
H13 1.445 1.252 -1.544 0.087 0.134 0.049 -0.628 -2.136 0.959 0.147
H14 2.006 -0.593 -1.251 0.067 -0.011 0.007 -1.679 1.271 -0.294 0.064
H15 0.293 1.249 0.641 -0.009 0.049 -0.012 1.341 -2.958 0.302 0.080
H16 1.262 -1.739 0.867 0.040 0.014 -0.029 0.503 -0.459 0.417 -0.001
H17 0.407 -1.564 3.338 -0.062 -0.007 0.054 1.011 1.455 -1.239 0.070
H18 -0.074 0.154 2.916 0.002 -0.016 -0.052 0.008 0.485 -0.159 0.000

Sum of the work: 3.485 eV. Energy above the relaxed shape: 3.344 eV